Relaxed molecules, computed positions (Å). Atoms in the order of the SMILES, hydrogens last

**CS(=O)(=O)[C@@H]1CC[C@@H](F)C1=O**

Double bonds: S2=O3, S2=O4, C10=O11

Angles: C1–S2–O3 109°, C1–S2–O4 109°, C1–S2–C5 104°, O3–S2–O4 120°, O3–S2–C5 107°, O4–S2–C5 107°, S2–C5–C6 109°, S2–C5–C10 110°, C6–C5–C10 105°, C5–C6–C7 105°, C6–C7–C8 104°, C7–C8–F9 110°, C7–C8–C10 104°, F9–C8–C10 105°, C5–C10–C8 108°, C5–C10–O11 126°, C8–C10–O11 126°

C8 [C@@H]: H20, F9, C10 clockwise seen from C7

{"atoms": ["C", "S", "O", "O", "C", "C", "C", "C", "F", "C", "O", "H", "H", "H", "H", "H", "H", "H", "H", "H"],
 "positions": [[2.407, -0.914, -1.064], [1.22, 0.386, -1.045], [1.579, 1.324, -0.018], [1.022, 0.843, -2.388], [-0.298, -0.415, -0.518], [-1.439, 0.614, -0.512], [-1.456, 1.162, 0.924], [-1.137, -0.033, 1.786], [-2.274, -0.83, 1.924], [-0.167, -0.867, 0.939], [0.551, -1.74, 1.348], [3.355, -0.433, -1.297], [2.438, -1.386, -0.087], [2.139, -1.623, -1.842], [-0.452, -1.261, -1.185], [-1.295, 1.39, -1.26], [-2.372, 0.1, -0.734], [-2.409, 1.607, 1.202], [-0.667, 1.902, 1.049], [-0.748, 0.176, 2.779]]}

**CC(=O)C/C=C\C=C/N**

Double bonds: C2=O3, C5=C6, C7=C8

Angles: C1–C2–O3 122°, C1–C2–C4 116°, O3–C2–C4 122°, C2–C4–C5 114°, C4–C5–C6 125°, C5–C6–C7 126°, C6–C7–C8 125°, C7–C8–N9 126°

C5=C6 Z: C4 and C7 on the same side
C7=C8 Z: C6 and N9 on the same side

{"atoms": ["C", "C", "O", "C", "C", "C", "C", "C", "N", "H", "H", "H", "H", "H", "H", "H", "H", "H", "H", "H"],
 "positions": [[-0.557, -2.502, 1.162], [-0.368, -1.657, -0.069], [-1.174, -1.654, -0.974], [0.883, -0.799, -0.098], [1.044, 0.018, -1.338], [1.0, 1.357, -1.39], [0.671, 2.261, -0.284], [-0.424, 2.161, 0.49], [-1.376, 1.152, 0.436], [0.342, -3.081, 1.378], [-0.733, -1.843, 2.014], [-1.408, -3.164, 1.031], [1.734, -1.479, 0.013], [0.876, -0.166, 0.791], [1.252, -0.526, -2.25], [1.234, 1.828, -2.339], [1.302, 3.126, -0.132], [-0.6, 2.9, 1.26], [-2.293, 1.433, 0.738], [-1.407, 0.637, -0.435]]}

**C=C/C=C(\C(=O)c1ccco1)c1ccc(C)cc1**

Double bonds: C1=C2, C3=C4, C5=O6
Aromatic bonds: C7:C8, C7:O11, C8:C9, C9:C10, C10:O11, C12:C13, C12:C18, C13:C14, C14:C15, C15:C17, C17:C18

Angles: C1–C2–C3 122°, C2–C3–C4 126°, C3–C4–C5 120°, C3–C4–C12 123°, C5–C4–C12 117°, C4–C5–O6 123°, C4–C5–C7 118°, O6–C5–C7 120°, C5–C7–C8 131°, C5–C7–O11 119°, C8–C7–O11 110°, C7–C8–C9 106°, C8–C9–C10 106°, C9–C10–O11 111°, C7–O11–C10 107°, C4–C12–C13 122°, C4–C12–C18 120°, C13–C12–C18 118°, C12–C13–C14 121°, C13–C14–C15 121°, C14–C15–C16 121°, C14–C15–C17 118°, C16–C15–C17 121°, C15–C17–C18 121°, C12–C18–C17 121°

C3=C4 Z: C2 and C5 on the same side

{"atoms": ["C", "C", "C", "C", "C", "O", "C", "C", "C", "C", "O", "C", "C", "C", "C", "C", "C", "C", "H", "H", "H", "H", "H", "H", "H", "H", "H", "H", "H", "H", "H", "H"],
 "positions": [[1.09, 1.118, 4.677], [1.17, 1.276, 3.348], [0.232, 0.639, 2.444], [0.239, 0.718, 1.098], [1.254, 1.57, 0.4], [1.428, 2.744, 0.674], [2.065, 0.945, -0.652], [2.953, 1.49, -1.531], [3.455, 0.411, -2.311], [2.837, -0.707, -1.842], [1.989, -0.405, -0.835], [-0.742, 0.006, 0.256], [-1.257, -1.241, 0.625], [-2.2, -1.879, -0.166], [-2.657, -1.303, -1.354], [-3.69, -1.999, -2.194], [-2.133, -0.069, -1.726], [-1.188, 0.578, -0.936], [1.791, 1.597, 5.343], [0.314, 0.509, 5.121], [1.942, 1.903, 2.925], [-0.537, 0.034, 2.911], [3.201, 2.534, -1.596], [4.175, 0.453, -3.107], [2.896, -1.746, -2.109], [-0.895, -1.723, 1.522], [-2.579, -2.847, 0.135], [-4.674, -1.94, -1.728], [-3.76, -1.549, -3.182], [-3.447, -3.053, -2.316], [-2.465, 0.396, -2.645], [-0.805, 1.542, -1.246]]}

**C=CCCC(=O)OC(=O)CSC**

Double bonds: C1=C2, C5=O6, C8=O9

Angles: C1–C2–C3 124°, C2–C3–C4 112°, C3–C4–C5 111°, C4–C5–O6 127°, C4–C5–O7 111°, O6–C5–O7 122°, C5–O7–C8 116°, O7–C8–O9 119°, O7–C8–C10 115°, O9–C8–C10 125°, C8–C10–S11 109°, C10–S11–C12 100°

{"atoms": ["C", "C", "C", "C", "C", "O", "O", "C", "O", "C", "S", "C", "H", "H", "H", "H", "H", "H", "H", "H", "H", "H", "H", "H"],
 "positions": [[1.695, 1.279, -1.373], [1.987, 0.033, -1.744], [2.269, -1.081, -0.783], [1.237, -2.21, -0.905], [-0.153, -1.704, -0.662], [-1.063, -1.704, -1.445], [-0.28, -1.223, 0.608], [-1.495, -0.59, 0.908], [-2.17, -1.019, 1.791], [-1.738, 0.694, 0.175], [-0.949, 2.041, 1.093], [-2.004, 2.079, 2.551], [1.663, 1.559, -0.328], [1.486, 2.048, -2.102], [2.001, -0.221, -2.798], [3.256, -1.505, -0.978], [2.271, -0.697, 0.236], [1.452, -2.99, -0.175], [1.249, -2.647, -1.902], [-2.809, 0.866, 0.099], [-1.287, 0.683, -0.812], [-1.964, 1.135, 3.089], [-1.62, 2.874, 3.185], [-3.032, 2.303, 2.273]]}